**Bond dissociation enthalpy by substituent (computed, gas phase, 298.15 K, from a machine-learned potential, ±2 kJ/mol)**

substituent: molecule; product; bond dissociation enthalpy (kJ/mol)
nitro: O=[N+]([O-])Cc1cccc([N+](=O)[O-])c1; O=[N+]([O-])Cc1cc[c]c([N+](=O)[O-])c1 + [H]; 485
4-chlorophenyl: O=[N+]([O-])Cc1cccc(-c2ccc(Cl)cc2)c1; O=[N+]([O-])Cc1cc[c]c(-c2ccc(Cl)cc2)c1 + [H]; 472
peroxycarboxy: O=C(OO)c1cccc(C[N+](=O)[O-])c1; O=C(OO)c1[c]ccc(C[N+](=O)[O-])c1 + [H]; 478
azido: [N-]=[N+]=Nc1cccc(C[N+](=O)[O-])c1; [N-]=[N+]=Nc1[c]ccc(C[N+](=O)[O-])c1 + [H]; 477
nitrooxy: O=[N+]([O-])Cc1cccc(O[N+](=O)[O-])c1; O=[N+]([O-])Cc1cc[c]c(O[N+](=O)[O-])c1 + [H]; 483

acetyl: C=CCC(Cl)CCC(C)=O; C=CC[C](Cl)CCC(C)=O + [H]; 405
trifluoromethyl: C=CCC(Cl)CCC(F)(F)F; C=CC[C](Cl)CCC(F)(F)F + [H]; 404
H: C=CCC(Cl)CC; C=CC[C](Cl)CC + [H]; 404
4-aminophenyl: C=CCC(Cl)CCc1ccc(N)cc1; C=CC[C](Cl)CCc1ccc(N)cc1 + [H]; 402
phenyl: C=CCC(Cl)CCc1ccccc1; C=CC[C](Cl)CCc1ccccc1 + [H]; 400

acetamido: CC(=O)NCOC(=O)C(O)F; CC(=O)NC[O] + O=[C]C(O)F; 429
isopropyl: CC(C)COC(=O)C(O)F; CC(C)C[O] + O=[C]C(O)F; 429
dimethylamino: CN(C)COC(=O)C(O)F; CN(C)C[O] + O=[C]C(O)F; 429
chloro: O=C(OCCl)C(O)F; O=[C]C(O)F + [O]CCl; 407
cyano: N#CCOC(=O)C(O)F; N#CC[O] + O=[C]C(O)F; 421